# Electron affinities of radicals (computed, gas phase, 298.15 K, from a machine-learned potential, ±0.018 eV)

radical: anion, electron affinity (eV)
[NH]CC(N)CF: [NH-]CC(N)CF, 1.181
[NH]C(CN)CF: [NH-]C(CN)CF, 1.359